Computed electron affinities of radicals (isolated molecules, 298.15 K, ±0.5 kcal/mol)

radical                  anion                  electron affinity (kcal/mol)
CN(C)c1ccc2c(c1)[N]C=C2  CN(C)c1ccc2cc[n-]c2c1  50.3